Conformers of C=C(C)[C@H]1N[C@H]1S, calculated (isolated molecules, atoms numbered as in the SMILES, hydrogens last, ±0.004 eV)

conformer: shape | energy above the lowest (eV)
1: C1-C2-C4-N5 11°; N5-C6-S7-H16 46° | 0.000
2: C1-C2-C4-N5 22°; N5-C6-S7-H16 -85° | 0.024
3: C1-C2-C4-N5 15°; N5-C6-S7-H16 58° | 0.031
4: C1-C2-C4-N5 22°; N5-C6-S7-H16 153° | 0.092
5: C1-C2-C4-N5 -132°; N5-C6-S7-H16 -90° | 0.097